## Enthalpies of homolysis (calculated, gas phase, 298.15 K, some bonds left out, machine-learned potential, ±0.4 kcal/mol)

### O=CC=S

{"bond": "C-C", "radicals_formed": "[CH]=O + [CH]=S", "enthalpy_of_homolysis_kcal_per_mol": 76.2}
{"bond": "C-H", "radicals_formed": "O=[C]C=S + [H]", "enthalpy_of_homolysis_kcal_per_mol": 70.1}
{"bond": "C-H", "radicals_formed": "O=C[C]=S + [H]", "enthalpy_of_homolysis_kcal_per_mol": 88.1}

### O=[N+]([O-])C=S

{"bond": "C-H", "radicals_formed": "O=[N+]([O-])[C]=S + [H]", "enthalpy_of_homolysis_kcal_per_mol": 95.5}
{"bond": "C-N", "radicals_formed": "O=[N+][O-] + [CH]=S", "enthalpy_of_homolysis_kcal_per_mol": 48.4}

### OB(O)C=S

{"bond": "C-B", "radicals_formed": "O[B]O + [CH]=S", "enthalpy_of_homolysis_kcal_per_mol": 98.4}
{"bond": "O-H", "radicals_formed": "[O]B(O)C=S + [H]", "enthalpy_of_homolysis_kcal_per_mol": 112.6}
{"bond": "C-H", "radicals_formed": "OB(O)[C]=S + [H]", "enthalpy_of_homolysis_kcal_per_mol": 86.3}

### OC=S

{"bond": "C-O", "radicals_formed": "[OH] + [CH]=S", "enthalpy_of_homolysis_kcal_per_mol": 104.1}
{"bond": "O-H", "radicals_formed": "[O]C=S + [H]", "enthalpy_of_homolysis_kcal_per_mol": 86.6}
{"bond": "C-H", "radicals_formed": "O[C]=S + [H]", "enthalpy_of_homolysis_kcal_per_mol": 97.8}